Computed positions (bohr), a relaxed molecule. Atoms in no particular order

atom x y z
H1 -0.945 5.574 5.840
S2 1.792 4.392 2.510
H3 1.308 -1.562 3.780
C4 0.151 -0.976 -2.530
C5 0.661 3.231 -2.488
C6 0.856 -2.093 1.858
H7 0.539 -6.040 2.638
N8 0.144 1.177 -3.989
C9 -0.279 -3.488 -3.201
H10 -1.804 2.561 4.647
C11 0.711 -0.248 -0.032
H12 0.750 5.109 -3.263
H13 -0.171 1.242 -5.854
C14 0.430 -4.588 1.207
C15 -1.217 4.461 4.133
H16 -2.649 5.344 2.955
C17 -0.134 -5.276 -1.298
H18 -0.456 -7.242 -1.744
C19 1.023 2.451 -0.045
H20 -0.710 -4.024 -5.125

Bonds of each atom but hydrogen, with their lengths:
S2: C15 3.419, C19 3.300
C4: N8 2.601, C9 2.635, C11 2.662
C5: N8 2.596, H12 2.034, C19 2.590
C6: H3 2.045, C11 2.645, C14 2.613
N8: C4 2.601, C5 2.596, H13 1.893
C9: C4 2.635, C17 2.615, H20 2.043
C11: C4 2.662, C6 2.645, C19 2.717
C14: C6 2.613, H7 2.042, C17 2.658
C15: H1 2.056, S2 3.419, H10 2.054, H16 2.054
C17: C9 2.615, C14 2.658, H18 2.042
C19: S2 3.300, C5 2.590, C11 2.717

Aromatic bonds: C4:N8, C4:C9, C4:C11, C5:N8, C5:C19, C6:C11, C6:C14, C9:C17, C11:C19, C14:C17

SMILES: CSc1c[nH]c2ccccc12

Atoms in the order of the SMILES: C15, S2, C19, C5, N8, C4, C9, C17, C14, C6, C11